# Isomers (computed, isolated molecules, 298.15 K, from a machine-learned potential, ±0.9 kJ/mol)

## C7H10O3

{"isomer": "C/C(=C\\CC(=O)O)[C@H]1CO1", "enthalpy_above_the_lowest_of_these_kj_per_mol": 0}
{"isomer": "C/C(=C/CC(=O)O)[C@H]1CO1", "enthalpy_above_the_lowest_of_these_kj_per_mol": 0}

## C6H7F3O4S

{"isomer": "COC(=O)[C@H]1SOC[C@@H]1OC(F)(F)F", "enthalpy_above_the_lowest_of_these_kj_per_mol": 0}
{"isomer": "COC(=O)[C@H]1SOC[C@H]1OC(F)(F)F", "enthalpy_above_the_lowest_of_these_kj_per_mol": 15}

## C5H8Br2

{"isomer": "Br[C@H]1CCC[C@@H]1Br", "enthalpy_above_the_lowest_of_these_kj_per_mol": 0}
{"isomer": "Br[C@H]1CCC[C@H]1Br", "enthalpy_above_the_lowest_of_these_kj_per_mol": 11}

## C5H12N2O

{"isomer": "N[C@H]1CC[C@H](NO)C1", "enthalpy_above_the_lowest_of_these_kj_per_mol": 0}
{"isomer": "N[C@H]1CC[C@@H](NO)C1", "enthalpy_above_the_lowest_of_these_kj_per_mol": 2}

## C14H16FN5O2S

{"isomer": "O=C(NCN(c1cccc(O)c1)[C@H]1CCS[C@H]1F)n1nccn1", "enthalpy_above_the_lowest_of_these_kj_per_mol": 0}
{"isomer": "O=C(NCN(c1cccc(O)c1)[C@H]1CCS[C@@H]1F)n1nccn1", "enthalpy_above_the_lowest_of_these_kj_per_mol": 12}

## C16H18N2O2

{"isomer": "C[C@H]1CN[C@H](C#Cc2ccccc2)[C@H](C=O)[C@H]1NC=O", "enthalpy_above_the_lowest_of_these_kj_per_mol": 9}
{"isomer": "C[C@H]1CN[C@@H](C#Cc2ccccc2)[C@H](C=O)[C@H]1NC=O", "enthalpy_above_the_lowest_of_these_kj_per_mol": 10}
{"isomer": "C[C@H]1CN[C@H](C#Cc2ccccc2)[C@@H](C=O)[C@@H]1NC=O", "enthalpy_above_the_lowest_of_these_kj_per_mol": 6}
{"isomer": "C[C@H]1CN[C@@H](C#Cc2ccccc2)[C@@H](C=O)[C@H]1NC=O", "enthalpy_above_the_lowest_of_these_kj_per_mol": 0}

## C10H8F3NO3

{"isomer": "O=C(COC(F)(F)F)/N=C\\Oc1ccccc1", "enthalpy_above_the_lowest_of_these_kj_per_mol": 7}
{"isomer": "O=C(COC(F)(F)F)/N=C/Oc1ccccc1", "enthalpy_above_the_lowest_of_these_kj_per_mol": 0}

## C9H19NS

{"isomer": "C[C@H]1CC[C@H](S)[C@H](N(C)C)C1", "enthalpy_above_the_lowest_of_these_kj_per_mol": 13}
{"isomer": "C[C@H]1CC[C@H](S)[C@@H](N(C)C)C1", "enthalpy_above_the_lowest_of_these_kj_per_mol": 0}
{"isomer": "C[C@H]1CC[C@@H](S)[C@@H](N(C)C)C1", "enthalpy_above_the_lowest_of_these_kj_per_mol": 5}
{"isomer": "C[C@H]1CC[C@@H](S)[C@H](N(C)C)C1", "enthalpy_above_the_lowest_of_these_kj_per_mol": 8}